Proton affinities (calculated, gas phase, 298.15 K, ±0.4 kcal/mol)

CC(=O)CC(C)C

| ion formed | atom | proton affinity (kcal/mol) |
| --- | --- | --- |
| CC(=[OH+])CC(C)C | O | 199.2 |

CC(=O)CC(F)F

| ion formed | atom | proton affinity (kcal/mol) |
| --- | --- | --- |
| CC(=[OH+])CC(F)F | O | 192.0 |

CC(=O)CCC(=O)CCF

| ion formed | atom | proton affinity (kcal/mol) |
| --- | --- | --- |
| CC(=[OH+])CCC(=O)CCF | O | 212.0 |

CC(=O)CCC(=O)Cc1ccc(F)cc1

| ion formed | atom | proton affinity (kcal/mol) |
| --- | --- | --- |
| CC(=O)CCC(=[OH+])Cc1ccc(F)cc1 | O | 214.3 |

CC(=O)CCC(C)=O

| ion formed | atom | proton affinity (kcal/mol) |
| --- | --- | --- |
| CC(=O)CCC(C)=[OH+] | O | 213.3 |

CC(=O)CCN

| ion formed | atom | proton affinity (kcal/mol) |
| --- | --- | --- |
| CC(=O)CC[NH3+] | N | 225.1 |